## Heats of reaction (computed, isolated molecules, 298.15 K, ±0.6 kcal/mol)

reaction: heat of reaction (kcal/mol)
- CN(CC(=O)O)N=O + ClCl (chlorine) -> CN(N=O)C(Cl)C(=O)O + Cl (hydrogen chloride): -25.3
- CN(CC(=O)O)N=O + CO (methanol) -> COC(=O)CN(C)N=O + O (water): -5.3
- CN(CC(=O)O)N=O + ClCl (chlorine) -> O=NN(CCl)CC(=O)O + Cl (hydrogen chloride): -28.4
- CN(CC(=O)O)N=O -> CN(C)N=O + O=C=O (carbon dioxide): -8.1
- CN(CC(=O)O)N=O + C (methane) -> CC(=O)O (acetic acid) + CN(C)N=O: 1.0
- CN(CC(=O)O)N=O + C (methane) -> CCN(C)N=O + O=CO (formic acid): 6.6
- CN(CC(=O)O)N=O + CN (methylamine) -> CNC(=O)CN(C)N=O + O (water): -9.5
- NC(=O)c1ccc[nH]1 + O[N+](=O)[O-] (nitric acid) -> NC(=O)c1ccc([N+](=O)[O-])[nH]1 + O (water): -28.6
- NC(=O)c1ccc[nH]1 + ClCl (chlorine) -> NC(=O)c1cc(Cl)c[nH]1 + Cl (hydrogen chloride): -26.7
- NC(=O)c1ccc[nH]1 + C (methane) -> Cc1ccc[nH]1 + NC=O (formamide): 12.7
- NC(=O)c1ccc[nH]1 + O[N+](=O)[O-] (nitric acid) -> NC(=O)c1cc([N+](=O)[O-])c[nH]1 + O (water): -30.0
- NC(=O)c1ccc[nH]1 + ClCl (chlorine) -> NC(=O)c1[nH]ccc1Cl + Cl (hydrogen chloride): -28.4
- NC(=O)c1ccc[nH]1 + O (water) -> N (ammonia) + O=C(O)c1ccc[nH]1: 2.4
- C#CCC1C=C(O)C1 + Cl (hydrogen chloride) -> C#CCC1CC(O)C1Cl: -15.9
- C#CCC1C=C(O)C1 + O (water) -> C#CCC1CC(O)C1O: -11.5
- C#CCC1C=C(O)C1 + [H][H] (hydrogen) -> C#CCC1CC(O)C1: -28.2
- C#CCC1C=C(O)C1 + C (methane) -> C#C (acetylene) + CCC1C=C(O)C1: 7.4
- C#CCC1C=C(O)C1 + C (methane) -> C#CC (propyne) + CC1C=C(O)C1: 2.6
- C#CCC1C=C(O)C1 + Br (hydrogen bromide) -> C#CCC1CC(O)(Br)C1: -20.1
- C#CCC1C=C(O)C1 + BrBr (bromine) -> C#CCC1CC(O)(Br)C1Br: -33.6
- C#CCC1C=C(O)C1 + Cl (hydrogen chloride) -> C#CCC1CC(O)(Cl)C1: -18.9
- CC(C)(C)C=C=CO + BrBr (bromine) -> CC(C)(C)C=C(Br)C(O)Br: -38.3
- CC(C)(C)C=C=CO + Cl (hydrogen chloride) -> CC(C)(C)CC(Cl)=CO: -30.2
- CC(C)(C)C=C=CO + BrBr (bromine) -> CC(C)(C)C(Br)C(Br)=CO: -42.0
- CC(C)(C)C=C=CO + Br (hydrogen bromide) -> CC(C)(C)C(Br)C=CO: -30.8
- CC(C)(C)C=C=CO + Cl (hydrogen chloride) -> CC(C)(C)C=C(Cl)CO: -23.0
- CC(C)(C)C=C=CO + O (water) -> CC(C)(C)CC(O)=CO: -26.6
- CC(C)(C)C=C=CO + C=CC=C (1,3-butadiene) -> CC(C)(C)C=C1CC=CCC1O: -48.8
- CC(C)(C)C=C=CO + [H][H] (hydrogen) -> CC(C)(C)C=CCO: -38.5
- C=Cc1ncno1 + C=CC=C (1,3-butadiene) -> C1=CCC(c2ncno2)CC1: -38.7
- C=Cc1ncno1 + Cl (hydrogen chloride) -> CC(Cl)c1ncno1: -11.7
- C=Cc1ncno1 + [H][H] (hydrogen) -> CCc1ncno1: -29.6
- C=Cc1ncno1 + O[N+](=O)[O-] (nitric acid) -> C=Cc1nc([N+](=O)[O-])no1 + O (water): -17.9
- C=Cc1ncno1 + Cl (hydrogen chloride) -> ClCCc1ncno1: -12.8
- C=Cc1ncno1 + Br (hydrogen bromide) -> CC(Br)c1ncno1: -14.2
- C=Cc1ncno1 + O (water) -> CC(O)c1ncno1: -9.4
- C=Cc1ncno1 + Br (hydrogen bromide) -> BrCCc1ncno1: -14.9
- C#CCCC(O)(S)C#N + C (methane) -> C#CCCC(O)S + CC#N (acetonitrile): -3.5
- C#CCCC(O)(S)C#N + [H][H] (hydrogen) -> C=CCCC(O)(S)C#N: -40.4
- C#CCCC(O)(S)C#N + ClCl (chlorine) -> C#CC(Cl)CC(O)(S)C#N + Cl (hydrogen chloride): -24.2
- C#CCCC(O)(S)C#N + C (methane) -> C#CCCC + N#CC(O)S: 7.2
- C#CCCC(O)(S)C#N + ClCl (chlorine) -> C#CCC(Cl)C(O)(S)C#N + Cl (hydrogen chloride): -26.1
- C#CCCC(O)(S)C#N + O (water) -> C#CCCC(O)(S)C(N)=O: -23.7
- C#CCCC(O)(S)C#N -> C#CCC=C(S)C#N + O (water): 7.8